## Calculated binding of pairs of molecules (isolated molecules, best geometry found, against the relaxed molecules far apart, machine-learned potential, ±0.004 eV)

pair,energy gained on contact (eV)
O=C[O-] with N#N,0.128
c1cnc[nH]1 with CNC(C)=O,0.421